# Bonds broken and formed, computed (gas phase, 298.15 K, bond dissociation enthalpies in kJ/mol, machine-learned potential, ±2 kJ/mol)

N#Cc1ccc2ccc(C(F)(F)F)cc2n1 + hydrogen sulfide (S) -> N#Cc1ccc2ccc(S)cc2n1 + fluoroform (FC(F)F); broken C-C in N#Cc1ccc2ccc(C(F)(F)F)cc2n1 458.6, S-H in hydrogen sulfide (S) 380.5; formed C-S in N#Cc1ccc2ccc(S)cc2n1 369.6, C-H in fluoroform (FC(F)F) 446.1; ΔH 839.1 - 815.7 = 23.4 kJ/mol

C#Cn1ncnc1C + hydrogen sulfide (S) -> methanethiol (CS) + C#Cn1cncn1; broken C-C in C#Cn1ncnc1C 479.6, S-H in hydrogen sulfide (S) 380.5; formed C-S in methanethiol (CS) 311.1, C-H in C#Cn1cncn1 500.2; ΔH 860.1 - 811.3 = 48.8 kJ/mol